# Calculated geometry and vibrations (isolated molecules, Å, at the energy minimum)

## O=C(N[C@@H]1[C@@H]2CCCC[C@H]2CCC[C@H]1F)[C@@H]1CCCS1, C16H26FNOS

Vibrational wavenumbers, cm⁻¹: 15, 30, 44, 60, 73, 90, 107, 131, 155, 180, 206, 243, 266, 280, 295, 323, 330, 346, 382, 398, 412, 439, 444, 467, 494, 502, 525, 533, 543, 601, 629, 684, 696, 763, 789, 803, 828, 841, 847, 862, 869, 897, 901, 908, 909, 937, 961, 977, 990, 995, 1026, 1038, 1052, 1054, 1060, 1074, 1087, 1108, 1115, 1124, 1129, 1136, 1140, 1156, 1182, 1189, 1207, 1213, 1234, 1251, 1260, 1266, 1275, 1282, 1294, 1297, 1305, 1325, 1332, 1337, 1339, 1347, 1358, 1368, 1371, 1375, 1384, 1389, 1393, 1397, 1402, 1409, 1414, 1422, 1489, 1490, 1492, 1492, 1493, 1494, 1500, 1507, 1508, 1508, 1554, 1714, 2969, 3000, 3014, 3016, 3022, 3024, 3025, 3031, 3035, 3041, 3048, 3056, 3062, 3063, 3069, 3070, 3073, 3076, 3079, 3091, 3094, 3098, 3104, 3124, 3132, 3582
Zero-point energy: 1072 kJ/mol
Entropy at 298.15 K (vibrations below 60 cm^-1 counted as 60): 587.7 J/(mol K)
Rotational constants (GHz): 0.521, 0.193, 0.165

46
C16H26FNOS
O 1.09 -2.07 0.93
C 0.63 -1.21 1.66
N -0.12 -0.18 1.22
C -0.49 -0.09 -0.17
C 0.70 0.33 -1.07
C 1.60 1.39 -0.44
C 2.84 1.61 -1.29
C 2.49 1.96 -2.73
C 1.53 0.95 -3.33
C 0.28 0.80 -2.47
C -0.80 -0.07 -3.12
C -2.21 0.44 -2.83
C -2.68 0.32 -1.38
C -1.72 0.82 -0.32
F -2.43 0.84 0.88
C 0.88 -1.30 3.17
C 0.26 -2.59 3.72
C -1.21 -2.25 3.98
C -1.21 -0.98 4.81
S 0.18 0.04 4.19
H -0.52 0.43 1.91
H -0.78 -1.09 -0.48
H 1.30 -0.57 -1.19
H 1.89 1.09 0.57
H 1.05 2.34 -0.34
H 3.43 0.68 -1.29
H 3.47 2.38 -0.86
H 3.40 2.03 -3.34
H 2.02 2.95 -2.75
H 2.02 -0.03 -3.42
H 1.24 1.25 -4.34
H -0.14 1.81 -2.37
H -0.69 -1.11 -2.82
H -0.65 -0.05 -4.21
H -2.93 -0.09 -3.46
H -2.25 1.49 -3.13
H -2.89 -0.73 -1.15
H -3.61 0.87 -1.27
H -1.42 1.86 -0.50
H 1.96 -1.31 3.30
H 0.75 -2.86 4.65
H 0.39 -3.40 3.00
H -1.72 -2.08 3.03
H -1.72 -3.06 4.50
H -2.13 -0.41 4.70
H -1.04 -1.19 5.86

## N#Cc1ccnc(Br)c1[C@@H](O)c1c(F)cncc1Cl, C12H6BrClFN3O

Vibrational wavenumbers, cm⁻¹: 34, 47, 59, 77, 113, 124, 134, 167, 183, 211, 225, 268, 280, 308, 320, 342, 377, 387, 425, 444, 457, 478, 533, 561, 570, 589, 604, 614, 676, 693, 748, 781, 806, 861, 864, 879, 903, 936, 954, 990, 1080, 1108, 1165, 1174, 1197, 1218, 1229, 1240, 1245, 1258, 1277, 1323, 1361, 1418, 1443, 1444, 1481, 1491, 1583, 1597, 1618, 1631, 2284, 3074, 3194, 3197, 3198, 3223, 3807
Zero-point energy: 422 kJ/mol
Entropy at 298.15 K (vibrations below 60 cm^-1 counted as 60): 546.6 J/(mol K)
Rotational constants (GHz): 0.359, 0.298, 0.208

25
C12H6BrClFN3O
N 3.94 0.18 -0.23
C 2.95 0.77 -0.23
C 1.73 1.54 -0.23
C 1.76 2.82 -0.77
C 0.59 3.56 -0.76
N -0.55 3.10 -0.24
C -0.54 1.89 0.27
Br -2.19 1.38 1.07
C 0.55 1.01 0.30
C 0.54 -0.38 0.91
O 0.51 -0.31 2.32
C -0.49 -1.32 0.30
C -1.56 -1.90 0.97
F -1.82 -1.60 2.25
C -2.42 -2.79 0.36
N -2.29 -3.16 -0.91
C -1.27 -2.64 -1.59
C -0.37 -1.75 -1.03
Cl 0.94 -1.20 -2.01
H 2.68 3.23 -1.17
H 0.56 4.56 -1.18
H 1.51 -0.82 0.68
H -0.37 -0.04 2.60
H -3.25 -3.21 0.93
H -1.15 -2.94 -2.62

## CC(C)(C)c1ccc(C(=O)O)o1, C9H12O3

Vibrational wavenumbers, cm⁻¹: 40, 70, 115, 116, 189, 225, 230, 276, 289, 295, 336, 337, 415, 427, 473, 542, 546, 598, 628, 705, 720, 778, 818, 840, 888, 951, 959, 969, 969, 974, 1037, 1054, 1056, 1138, 1167, 1228, 1248, 1260, 1278, 1318, 1382, 1400, 1401, 1423, 1430, 1485, 1495, 1496, 1509, 1510, 1523, 1572, 1627, 1809, 3033, 3033, 3037, 3109, 3112, 3114, 3117, 3125, 3128, 3266, 3279, 3784
Zero-point energy: 519 kJ/mol
Entropy at 298.15 K (vibrations below 60 cm^-1 counted as 60): 447.7 J/(mol K)
Rotational constants (GHz): 2.085, 0.540, 0.473

24
C9H12O3
C 1.90 -1.69 -0.43
C 1.04 -0.82 0.48
C 0.31 -1.69 1.50
C 1.93 0.20 1.21
C 0.03 -0.08 -0.35
C -0.24 -0.05 -1.69
C -1.33 0.86 -1.85
C -1.64 1.30 -0.60
C -2.64 2.23 -0.10
O -2.80 2.54 1.05
O -3.39 2.72 -1.11
O -0.82 0.73 0.32
H 2.43 -1.09 -1.17
H 1.30 -2.43 -0.95
H 2.64 -2.22 0.16
H -0.32 -2.43 1.00
H -0.31 -1.09 2.15
H 1.04 -2.23 2.12
H 2.65 -0.32 1.83
H 1.32 0.84 1.85
H 2.46 0.83 0.50
H 0.27 -0.59 -2.46
H -1.82 1.15 -2.76
H -4.03 3.32 -0.70

## CNc1ccc(Cc2ncon2)c(C(F)(F)F)c1, C11H10F3N3O

Vibrational wavenumbers, cm⁻¹: 19, 38, 44, 60, 88, 130, 143, 152, 197, 223, 264, 293, 313, 331, 350, 371, 397, 451, 465, 489, 545, 575, 603, 626, 654, 673, 689, 739, 755, 790, 823, 854, 882, 899, 912, 917, 938, 976, 978, 1005, 1067, 1090, 1148, 1151, 1157, 1168, 1183, 1194, 1213, 1231, 1293, 1299, 1312, 1316, 1346, 1377, 1399, 1450, 1476, 1484, 1499, 1515, 1528, 1534, 1564, 1603, 1636, 1673, 3004, 3080, 3084, 3142, 3157, 3168, 3184, 3234, 3275, 3628
Zero-point energy: 541 kJ/mol
Entropy at 298.15 K (vibrations below 60 cm^-1 counted as 60): 530.7 J/(mol K)
Rotational constants (GHz): 0.600, 0.284, 0.217

28
C11H10F3N3O
C 4.17 -0.61 0.94
N 3.14 -1.35 0.25
C 1.93 -0.75 -0.05
C 1.07 -1.33 -0.99
C -0.16 -0.76 -1.27
C -0.59 0.41 -0.63
C -1.95 0.96 -1.00
C -3.03 -0.02 -0.68
N -3.41 -0.34 0.61
C -4.32 -1.22 0.40
O -4.56 -1.49 -0.89
N -3.67 -0.67 -1.61
C 0.27 0.98 0.30
C -0.11 2.26 1.01
F 0.83 2.67 1.86
F -0.32 3.26 0.14
F -1.24 2.12 1.71
C 1.51 0.42 0.58
H 5.07 -1.21 0.96
H 3.87 -0.43 1.98
H 4.39 0.35 0.47
H 3.47 -1.96 -0.48
H 1.37 -2.24 -1.50
H -0.81 -1.23 -1.99
H -2.17 1.89 -0.48
H -1.99 1.16 -2.07
H -4.91 -1.75 1.12
H 2.15 0.91 1.31

## CCO[C@@H]1SCN[C@@H]2C[C@H](Cl)NC[C@@H]12, C9H17ClN2OS

Vibrational wavenumbers, cm⁻¹: 47, 52, 74, 82, 133, 155, 193, 222, 250, 260, 276, 291, 322, 347, 379, 403, 444, 474, 512, 529, 558, 618, 686, 770, 788, 802, 818, 825, 847, 906, 914, 956, 984, 1044, 1053, 1081, 1095, 1113, 1126, 1131, 1154, 1165, 1174, 1189, 1190, 1204, 1214, 1225, 1280, 1294, 1300, 1308, 1313, 1334, 1341, 1360, 1374, 1383, 1393, 1399, 1409, 1444, 1475, 1481, 1491, 1493, 1500, 1504, 1509, 1534, 2959, 2984, 3002, 3015, 3029, 3034, 3051, 3055, 3056, 3068, 3108, 3130, 3131, 3132, 3137, 3504, 3504
Zero-point energy: 699 kJ/mol
Entropy at 298.15 K (vibrations below 60 cm^-1 counted as 60): 499.9 J/(mol K)
Rotational constants (GHz): 0.894, 0.300, 0.232

31
C9H17ClN2OS
C -2.51 3.29 1.37
C -1.15 2.64 1.48
O -1.06 1.67 0.45
C 0.14 0.96 0.46
S 1.51 2.03 -0.12
C 2.79 0.72 -0.11
N 2.47 -0.44 -0.90
C 1.26 -1.12 -0.45
C 1.04 -2.36 -1.30
C -0.18 -3.12 -0.82
Cl -0.46 -4.54 -1.86
N -1.39 -2.33 -0.77
C -1.19 -1.12 0.03
C -0.01 -0.26 -0.44
H -2.62 3.80 0.42
H -3.30 2.55 1.46
H -2.64 4.03 2.17
H -1.03 2.15 2.45
H -0.36 3.38 1.38
H 0.39 0.64 1.48
H 2.95 0.41 0.92
H 3.70 1.19 -0.47
H 2.37 -0.17 -1.87
H 1.45 -1.44 0.58
H 1.93 -3.00 -1.27
H 0.88 -2.07 -2.35
H 0.00 -3.52 0.18
H -1.66 -2.09 -1.72
H -1.03 -1.43 1.06
H -2.11 -0.54 0.00
H -0.21 0.10 -1.45